**Computed reaction enthalpies from bond strengths (isolated molecules, 298.15 K, bond dissociation enthalpies in kJ/mol, from a machine-learned potential, ±1.9 kJ/mol)**

N#CCC=CCCl + F → N#CCC=CCF + Cl: ΔH 20 kJ/mol
  broken: C-Cl in N#CCC=CCCl 291, F-H in F 570
  formed: C-F in N#CCC=CCF 410, Cl-H in Cl 431

O=CCCCC=O + O → O=CCCCO + C=O: ΔH 85 kJ/mol
  broken: C-C in O=CCCCC=O 354, O-H in O 496
  formed: C-O in O=CCCCO 397, C-H in C=O 368